## Calculated conformers (isolated molecules, atoms numbered as in the SMILES, hydrogens last, ±0.4 kJ/mol)

### C=C[C@@H](C[C@H](C=C)c1ccncc1)C(=O)O

conformer	shape	relative energy (kJ/mol)
1	C1-C2-C3-C4 121°; C2-C3-C4-C5 -177°; C3-C4-C5-C6 -175°; C4-C5-C6-C7 -3°; C4-C5-C8-C9 75°	0.00
2	C1-C2-C3-C4 121°; C2-C3-C4-C5 -178°; C3-C4-C5-C6 -180°; C4-C5-C6-C7 113°; C4-C5-C8-C9 -116°	0.35
3	C1-C2-C3-C4 124°; C2-C3-C4-C5 -163°; C3-C4-C5-C6 -59°; C4-C5-C6-C7 116°; C4-C5-C8-C9 -121°	2.94
4	C1-C2-C3-C4 121°; C2-C3-C4-C5 -66°; C3-C4-C5-C6 -63°; C4-C5-C6-C7 120°; C4-C5-C8-C9 58°	3.19
5	C1-C2-C3-C4 112°; C2-C3-C4-C5 -66°; C3-C4-C5-C6 -63°; C4-C5-C6-C7 126°; C4-C5-C8-C9 -71°	3.30

### C=C[C@@H](C[C@H](C=C)c1ccncc1)C(=O)OC

conformer	shape	relative energy (kJ/mol)
1	C1-C2-C3-C4 119°; C2-C3-C4-C5 -178°; C3-C4-C5-C6 -173°; C4-C5-C6-C7 -3°; C4-C5-C8-C9 76°	0.00
2	C1-C2-C3-C4 119°; C2-C3-C4-C5 -177°; C3-C4-C5-C6 -175°; C4-C5-C6-C7 117°; C4-C5-C8-C9 -112°	1.50
3	C1-C2-C3-C4 122°; C2-C3-C4-C5 -166°; C3-C4-C5-C6 -62°; C4-C5-C6-C7 117°; C4-C5-C8-C9 61°	1.74
4	C1-C2-C3-C4 109°; C2-C3-C4-C5 -72°; C3-C4-C5-C6 -71°; C4-C5-C6-C7 -9°; C4-C5-C8-C9 80°	3.34